A distorted molecule: computed positions (Å) and forces (eV/Å, ±0.009); atoms in the order of the SMILES, hydrogens last

**SC1C=CCC=C1**

Energy above the relaxed shape: 3.16 eV

atom	x (Å)	y (Å)	z (Å)	Fx (eV/Å)	Fy (eV/Å)	Fz (eV/Å)
S1	1.00	-0.89	-2.40	-3.28	4.00	-4.86
C2	-0.13	0.36	-1.26	1.17	-6.64	0.95
C3	-0.92	-0.75	-0.58	-2.73	0.54	3.07
C4	-1.16	-0.82	0.82	9.50	8.97	-8.30
C5	-0.25	0.11	1.62	1.71	-0.94	0.23
C6	0.74	1.12	0.84	-3.55	-2.90	6.45
C7	0.79	1.03	-0.41	1.25	3.73	-5.43
H8	1.54	-1.44	-1.50	2.68	-2.75	5.03
H9	-0.66	0.84	-1.97	-1.21	1.66	-1.85
H10	-1.61	-1.37	-1.17	0.67	0.33	-0.20
H11	-1.69	-1.45	1.18	-6.32	-7.45	4.53
H12	-0.83	0.46	2.43	-0.60	1.60	0.59
H13	0.48	-0.48	2.25	-0.37	-0.17	-0.71
H14	1.30	1.71	1.50	0.78	0.74	0.24
H15	1.34	1.82	-0.95	0.29	-0.73	0.29